# Computed geometry (isolated molecules, Å, at the energy minimum)

45
C12H21ClN4O6S
C 3.07 -1.85 -0.47
C 1.63 -2.01 0.04
H 1.11 0.02 0.33
H -2.93 2.48 1.34
O 3.12 0.78 -0.46
H 2.69 -0.25 1.91
C -0.44 -1.17 1.23
H -1.58 -2.40 -0.21
C -1.86 0.71 0.95
O -0.66 1.37 -1.12
H 0.85 4.11 0.79
C -2.49 -0.48 0.26
H -1.70 -0.33 2.83
H 3.77 -1.91 0.36
C -1.04 0.03 2.04
N 1.23 -0.49 -2.47
N 1.82 -0.72 2.11
H -0.49 -2.08 1.83
O 1.09 -3.08 -0.13
H -3.71 2.16 -0.84
C -3.77 1.32 -0.15
N -3.32 -1.22 1.18
S 3.56 -0.33 -1.26
H -0.78 -1.01 -0.95
C 2.62 -0.32 -2.78
H -4.09 -0.65 1.51
H 0.76 0.37 -2.26
C 1.03 -0.90 0.89
Cl -5.56 1.18 0.18
N -3.07 1.51 1.12
H 2.01 -1.59 2.57
H -0.26 0.65 2.46
H 3.28 -2.66 -1.17
H -3.70 -2.03 0.71
C -0.90 1.52 0.05
H 2.91 0.62 -3.27
H 3.00 -1.15 -3.37
H 1.42 2.76 -0.23
O 4.95 -0.44 -1.59
C 0.56 3.35 0.08
O -0.38 2.51 0.78
H 0.08 3.80 -0.79
C -1.30 -1.36 -0.07
H 0.74 -0.98 -3.20
O -3.27 0.18 -0.76

Structure: COC(=O)[C@]12C[C@H]([C@@H](N)C(=O)CS(=O)(=O)CN)C[C@]1(N)O[C@@H](Cl)N2

26
C11H10Cl2O3
C -1.51 -1.11 -0.61
C -2.35 -0.49 -1.75
O -0.05 0.02 1.74
Cl 4.07 1.22 1.86
O -0.74 2.08 1.14
C -1.88 0.93 -1.35
H -0.19 -2.35 -1.96
C 1.73 -0.07 -0.67
H -1.53 1.58 -2.15
O 5.16 -0.12 -0.07
C 0.40 -0.29 -1.22
H 0.39 0.05 -2.25
H 0.30 -2.25 -0.25
H -2.08 -1.59 0.19
C 2.83 0.10 -0.21
C -0.84 0.29 -0.44
H -2.64 1.45 -0.77
H 0.75 -0.26 3.57
C -0.19 -1.73 -1.06
Cl -4.10 -0.77 -1.65
H -2.04 -0.81 -2.74
C -0.55 0.92 0.88
C 4.13 0.29 0.36
H -0.51 1.00 3.52
C 0.35 0.57 3.01
H 1.10 1.34 2.86

Structure: COC(=O)[C@]12C[C@H](Cl)[C@H]1C[C@@H]2C#CC(=O)Cl

26
C11H10Cl2O3
C 0.17 0.06 -1.65
C -0.86 1.90 1.10
O -0.73 -2.35 -0.83
H 1.12 1.48 -0.17
H 1.58 1.28 2.14
C 1.72 -0.04 -1.34
C -1.21 3.05 0.93
H -1.33 -4.15 -1.49
C -0.41 0.54 1.27
C -0.19 -1.68 0.20
Cl 2.35 -1.70 -1.48
H -1.49 -3.94 0.28
O -2.41 5.02 1.33
O 0.05 -2.19 1.26
H -0.25 -0.66 -2.34
Cl -0.73 5.13 -0.66
C -0.05 -0.20 -0.11
C 1.30 0.43 0.07
C -1.60 4.40 0.71
H 1.35 -0.50 2.11
H -0.08 1.08 -1.94
H 0.11 -4.20 -0.44
H -1.06 -0.03 1.93
H 2.39 0.59 -1.91
C -0.87 -3.76 -0.60
C 1.15 0.44 1.61

Structure: COC(=O)[C@]12C[C@H](Cl)[C@@H]1C[C@H]2C#CC(=O)Cl

26
C11H10Cl2O3
C 1.67 -1.50 0.30
C -0.79 -0.17 -0.32
H -3.03 0.58 0.80
H 2.44 0.56 0.57
H 2.62 -1.95 0.56
H -0.14 1.21 -2.56
C -2.97 0.66 -0.28
O -1.60 0.84 -0.68
C 1.50 -0.97 -1.16
Cl -0.59 -1.61 -2.98
C -0.44 0.99 4.14
H 2.48 -0.50 -1.32
H -3.48 1.55 -0.64
O -1.18 -1.13 0.30
C 0.94 -0.81 -2.60
Cl -2.16 1.27 3.82
H 1.64 1.28 -2.35
C 0.65 0.16 -0.69
H -3.37 -0.23 -0.74
C 0.27 0.67 2.94
C 1.49 0.04 0.66
H 1.62 -1.01 -3.42
C 0.74 0.70 -2.16
H 0.83 -2.08 0.67
O 0.01 1.08 5.24
C 0.85 0.39 1.92

Structure: COC(=O)[C@]12C[C@H](Cl)[C@@H]1C[C@@H]2C#CC(=O)Cl

30
C9H16N2O3
N -0.61 -1.03 -1.91
O -1.79 -0.18 1.12
H 2.43 -1.82 -0.73
H -0.99 -0.34 -2.55
H 2.02 0.87 -0.98
C 1.34 -1.89 -0.75
O 0.82 -0.14 2.52
H 1.32 -2.58 1.30
N 0.65 1.82 1.20
H -3.42 2.06 -1.27
H -0.26 -2.05 0.73
O -1.69 1.34 -0.52
H 1.27 1.78 3.21
H 1.10 -2.86 -1.21
C 0.81 -0.78 -1.66
H 0.48 1.37 -1.67
C 0.38 0.63 0.36
C 1.10 -0.45 1.17
H -3.52 1.54 0.44
H -0.74 -1.94 -2.33
C -1.14 0.50 0.36
C 0.96 0.63 -1.04
H -3.47 0.33 -0.85
C 0.55 1.28 2.55
C 0.80 -1.84 0.69
H 1.61 2.10 1.02
H 2.17 -0.27 0.99
H 1.40 -0.79 -2.58
H -0.46 1.40 2.94
C -3.12 1.31 -0.55

Structure: COC(=O)[C@]12C[C@H](N)CC[C@@H]1OCN2

30
C9H16N2O3
H -1.18 -1.82 -2.49
H 0.01 -0.21 2.00
H -1.97 -1.50 2.51
O -0.05 1.97 0.88
C 0.14 3.34 1.26
C 1.02 -0.25 -1.12
H -0.76 1.05 -2.64
O -0.26 2.69 -1.23
C -0.38 0.33 -0.80
C 0.91 -1.78 0.87
C -0.52 -0.97 -2.69
H 0.33 3.32 2.33
N -1.04 0.24 -2.10
H 0.99 3.77 0.73
C 1.78 -0.84 0.05
H 1.48 -2.18 1.71
H 2.66 -1.36 -0.33
H -1.53 -1.40 -0.31
H -2.01 0.04 0.57
C -0.25 1.79 -0.43
H -0.40 -0.85 -3.77
C -1.14 -0.53 0.22
H 1.62 0.54 -1.59
H -0.65 -2.35 2.94
C -0.32 -1.05 1.39
O 0.74 -1.27 -2.07
H 0.58 -2.63 0.26
N -1.16 -1.98 2.14
H 2.13 -0.02 0.68
H -0.75 3.92 1.04

Structure: COC(=O)[C@]12C[C@@H](N)CC[C@H]1OCN2